Acidities, computed (isolated molecules, 298.15 K, machine-learned potential, ±2 kJ/mol)

**O=NC(CF)CC(=O)O**

ion formed: atom; deprotonation enthalpy (kJ/mol)
O=NC(CF)CC(=O)[O-]: O; 1384.8
O=NC([CH-]C(=O)O)CF: C; 1462.3

**C=CC(N=C=O)S(C)=O**

C=C[C-](N=C=O)S(C)=O: C; 1465.5

**C#CN1CCC(C(=O)OC)CC1**

C#CN1CC[C-](C(=O)OC)CC1: C; 1523.3
[C-]#CN1CCC(C(=O)OC)CC1: C; 1586.0

**FC(F)(F)C1CCCC2NCSC2N1**

FC(F)(F)C1CCCC2NCSC2[N-]1: N; 1534.0